Computed positions (bohr), relaxed molecules. Atoms in the order of the SMILES, hydrogens last

atom x y z
C1 -3.049 0.786 -3.856
S2 -0.105 2.025 -5.015
O3 0.625 4.174 -3.361
C4 1.916 -0.622 -4.289
C5 4.700 0.152 -4.760
C6 5.033 0.481 -1.883
C7 2.673 -1.183 -1.481
C8 0.907 -0.807 0.704
C9 0.551 1.541 1.847
C10 -1.142 1.814 3.835
C11 -2.503 -0.260 4.696
C12 -4.405 0.055 6.772
F13 -3.794 1.938 8.340
F14 -4.640 -2.042 8.165
F15 -6.711 0.583 5.857
C16 -2.161 -2.618 3.589
C17 -0.452 -2.877 1.617
H18 -2.941 0.439 -1.836
H19 -4.464 2.216 -4.261
H20 -3.487 -0.941 -4.886
H21 1.164 -2.199 -5.385
H22 5.003 1.813 -5.934
H23 5.784 -1.425 -5.510
H24 4.679 2.431 -1.346
H25 6.783 -0.184 -1.033
H26 3.266 -3.160 -1.479
H27 1.540 3.177 1.137
H28 -1.406 3.640 4.708
H29 -3.202 -4.234 4.276
H30 -0.166 -4.718 0.769

SMILES: C[S@@](=O)[C@H]1CC[C@H]1c1ccc(C(F)(F)F)cc1

---

atom x y z
C1 -1.942 6.023 -0.576
O2 -2.718 3.637 -1.470
C3 -3.260 1.974 0.547
C4 -3.922 -0.607 -0.528
C5 -6.326 -0.457 -2.054
O6 -8.219 -1.636 -1.570
C7 -1.795 -1.670 -2.207
C8 0.689 -1.835 -0.839
C9 1.218 -3.852 0.770
C10 3.470 -3.976 2.110
C11 5.273 -2.066 1.874
N12 7.494 -2.123 3.305
C13 4.758 -0.039 0.268
C14 2.499 0.065 -1.065
H15 -0.229 5.856 0.573
H16 -1.556 7.197 -2.212
H17 -3.421 6.908 0.566
H18 -1.612 1.803 1.790
H19 -4.837 2.710 1.672
H20 -4.276 -1.888 1.049
H21 -6.257 0.816 -3.704
H22 -2.363 -3.542 -2.861
H23 -1.596 -0.464 -3.867
H24 -0.149 -5.361 0.977
H25 3.837 -5.564 3.348
H26 8.046 -3.874 3.805
H27 8.934 -1.149 2.536
H28 6.135 1.461 0.066
H29 2.126 1.654 -2.298

SMILES: COC[C@@H](C=O)Cc1ccc(N)cc1

---

atom x y z
C1 3.544 -1.360 5.286
C2 2.831 0.472 3.238
O3 4.070 2.323 2.730
C4 0.380 -0.114 1.808
C5 -1.771 0.753 3.509
O6 -2.618 -0.495 5.215
C7 0.282 1.202 -0.744
P8 -2.680 0.523 -2.453
C9 -1.949 -2.666 -3.611
C10 -2.034 2.326 -5.343
H11 1.897 -1.833 6.426
H12 5.041 -0.570 6.444
H13 4.201 -3.106 4.408
H14 0.217 -2.166 1.651
H15 -2.473 2.677 3.118
H16 0.406 3.241 -0.446
H17 1.920 0.674 -1.886
H18 -1.975 -4.014 -2.054
H19 -3.400 -3.245 -4.954
H20 -0.109 -2.737 -4.540
H21 -2.113 4.341 -4.930
H22 -0.184 1.872 -6.130
H23 -3.482 1.906 -6.746

SMILES: CC(=O)[C@@H](C=O)CP(C)C